Vibrations, computed (gas phase, harmonic)

CC[C@]1(NN)[C@H](Br)C[C@@](F)(Br)N[C@H]1S(C)(=O)=O, C8H16Br2FN3O2S

Harmonic vibrations (cm^-1): 43, 69, 82, 92, 102, 134, 144, 155, 169, 177, 185, 200, 213, 240, 248, 272, 297, 312, 322, 336, 346, 369, 384, 395, 409, 477, 514, 536, 556, 578, 597, 658, 681, 735, 746, 766, 785, 819, 846, 923, 937, 979, 981, 984, 1016, 1034, 1060, 1102, 1112, 1134, 1140, 1162, 1172, 1196, 1206, 1231, 1270, 1288, 1313, 1331, 1340, 1344, 1348, 1358, 1372, 1381, 1391, 1417, 1453, 1473, 1478, 1494, 1506, 1516, 1525, 1531, 1674, 3046, 3062, 3076, 3082, 3087, 3104, 3109, 3134, 3146, 3150, 3166, 3192, 3475, 3488, 3536, 3583
Zero-point energy: 685 kJ/mol
Entropy at 298.15 K (vibrations below 60 cm^-1 counted as 60): 585.1 J/(mol K)
Rotational constants (GHz): 0.333, 0.244, 0.186

CC[C@]1(NN)[C@@H](Br)C[C@](F)(Br)N[C@H]1S(C)(=O)=O, C8H16Br2FN3O2S

Harmonic vibrations (cm^-1): 38, 52, 69, 86, 112, 120, 129, 163, 176, 187, 191, 204, 217, 224, 251, 272, 290, 300, 319, 327, 356, 366, 387, 393, 473, 480, 488, 533, 544, 582, 638, 655, 691, 708, 772, 794, 822, 857, 874, 947, 965, 974, 979, 986, 996, 1026, 1068, 1102, 1108, 1151, 1164, 1171, 1182, 1194, 1203, 1216, 1241, 1272, 1297, 1310, 1319, 1342, 1354, 1359, 1369, 1371, 1389, 1423, 1451, 1461, 1468, 1494, 1503, 1508, 1520, 1563, 1692, 3046, 3054, 3066, 3070, 3083, 3101, 3114, 3123, 3130, 3141, 3166, 3201, 3450, 3471, 3520, 3584
Zero-point energy: 685 kJ/mol
Entropy at 298.15 K (vibrations below 60 cm^-1 counted as 60): 587.9 J/(mol K)
Rotational constants (GHz): 0.300, 0.250, 0.174

CC[C@]1(NN)[C@@H](Br)C[C@](F)(Br)N[C@@H]1S(C)(=O)=O, C8H16Br2FN3O2S

Harmonic vibrations (cm^-1): 50, 73, 80, 96, 112, 116, 140, 158, 185, 194, 206, 228, 232, 241, 273, 279, 309, 310, 326, 332, 360, 391, 415, 455, 466, 470, 504, 521, 552, 588, 626, 662, 694, 747, 770, 798, 804, 842, 861, 945, 962, 975, 984, 998, 1007, 1009, 1017, 1040, 1086, 1114, 1135, 1159, 1164, 1188, 1234, 1243, 1253, 1299, 1307, 1328, 1331, 1339, 1345, 1354, 1362, 1374, 1389, 1416, 1454, 1467, 1478, 1496, 1504, 1511, 1513, 1520, 1673, 2979, 3044, 3059, 3080, 3091, 3110, 3129, 3140, 3152, 3158, 3164, 3188, 3485, 3501, 3517, 3588
Zero-point energy: 687 kJ/mol
Entropy at 298.15 K (vibrations below 60 cm^-1 counted as 60): 577.6 J/(mol K)
Rotational constants (GHz): 0.306, 0.229, 0.179

CC[C@H]1C(=O)NC(=O)[C@@H]1P(C)C, C8H14NO2P

Harmonic vibrations (cm^-1): 38, 56, 104, 121, 151, 162, 188, 199, 206, 235, 241, 284, 293, 322, 384, 478, 560, 605, 622, 654, 672, 688, 731, 744, 782, 811, 836, 863, 895, 907, 927, 960, 974, 1009, 1083, 1094, 1148, 1165, 1204, 1236, 1278, 1316, 1322, 1335, 1343, 1356, 1374, 1389, 1427, 1464, 1468, 1481, 1482, 1492, 1510, 1514, 1786, 1830, 3027, 3036, 3038, 3046, 3058, 3083, 3092, 3114, 3116, 3123, 3123, 3124, 3138, 3619
Zero-point energy: 565 kJ/mol
Entropy at 298.15 K (vibrations below 60 cm^-1 counted as 60): 478.2 J/(mol K)
Rotational constants (GHz): 1.223, 0.606, 0.589

CC(C)(C)/C=C\[C@H](O)S(C)(=O)=O, C8H16O3S

Harmonic vibrations (cm^-1): 49, 61, 77, 130, 165, 179, 211, 236, 250, 257, 292, 308, 330, 348, 368, 379, 383, 415, 452, 466, 480, 523, 556, 669, 698, 749, 771, 869, 900, 950, 959, 968, 972, 973, 1016, 1038, 1054, 1077, 1110, 1156, 1219, 1246, 1252, 1271, 1305, 1343, 1348, 1357, 1394, 1398, 1403, 1427, 1455, 1460, 1468, 1488, 1494, 1502, 1513, 1519, 1538, 1708, 3025, 3027, 3031, 3065, 3092, 3098, 3100, 3106, 3110, 3118, 3123, 3131, 3159, 3171, 3183, 3774
Zero-point energy: 624 kJ/mol
Entropy at 298.15 K (vibrations below 60 cm^-1 counted as 60): 486.8 J/(mol K)
Rotational constants (GHz): 1.456, 0.510, 0.468

COC(=O)/C(C)=C/S(C)(=O)=O, C6H10O4S

Harmonic vibrations (cm^-1): 30, 52, 79, 123, 146, 154, 166, 196, 221, 292, 296, 310, 347, 374, 425, 469, 514, 531, 691, 725, 756, 823, 866, 886, 967, 974, 988, 1056, 1067, 1143, 1180, 1186, 1224, 1275, 1350, 1368, 1379, 1427, 1459, 1462, 1477, 1481, 1497, 1498, 1508, 1674, 1780, 3056, 3058, 3069, 3120, 3153, 3164, 3174, 3182, 3186, 3216
Zero-point energy: 426 kJ/mol
Entropy at 298.15 K (vibrations below 60 cm^-1 counted as 60): 467.5 J/(mol K)
Rotational constants (GHz): 1.943, 0.516, 0.451